Enthalpies of isomers (computed, isolated molecules, 298.15 K)

C5H6BrFO (±0.008 eV)

| isomer | relative enthalpy (eV) |
| --- | --- |
| O=C(/C=C\CF)CBr | 0.025 |
| O=C(/C=C/CF)CBr | 0.000 |

C14H24ClNO (±0.03 eV)

| isomer | relative enthalpy (eV) |
| --- | --- |
| CC(=O)[C@H]1CC[C@H]2C[C@@H](Cl)N[C@H]2[C@@H]1C(C)(C)C | 0.050 |
| C[C@]12NCCC[C@H]1C[C@H]1CCC[C@H]1[C@H]2[C@@H](O)Cl | 0.000 |

C8H17NO (±0.02 eV)

| isomer | relative enthalpy (eV) |
| --- | --- |
| CO[C@H]1CCCCNCC1 | 0.873 |
| COC[C@H]1CC[C@@H](CN)C1 | 0.537 |
| CC(C)(C)C/C=N/CCO | 0.376 |
| CC(=O)CNCC(C)(C)C | 0.000 |